## Deprotonation enthalpies of CC(C)C(CO)CCc1ccccc1, calculated (isolated molecules, 298.15 K, from a machine-learned potential, ±0.6 kcal/mol)

ion formed: atom | deprotonation enthalpy (kcal/mol)
- CC(C)C(C[O-])CCc1ccccc1: O | 367.9